Interaction energies of CC(=O)O and CS(C)=O, H···O, computed (isolated molecules, molecules kept rigid in the shapes that they have in contact, zero with the same shapes far apart, ±0.4 kJ/mol):

distance (Å): interaction energy (kJ/mol)
1.27: -20.0
1.47: -58.8
1.67: -66.8
1.87: -62.6
2.07: -54.3
2.37: -41.3
2.67: -30.6
3.17: -18.7
3.67: -11.8
4.67: -5.4
5.67: -2.7
7.67: -1.1